**Calculated bonds broken and formed (isolated molecules, 298.15 K, bond dissociation enthalpies in kcal/mol, ±0.6 kcal/mol)**

CC(CCN)CCc1ccccc1 + water, O -> benzyl alcohol, OCc1ccccc1 + CC(C)CCN: ΔH 13.2 kcal/mol
  broken: C-C in CC(CCN)CCc1ccccc1 77.6, O-H in water, O 118.6
  formed: C-O in benzyl alcohol, OCc1ccccc1 81.3, C-H in CC(C)CCN 101.7